Computed geometry (isolated molecules, Å, at the energy minimum)

**CN1CCC([N+](=O)[O-])CC1, C6H12N2O2**

22
CN1CCC([N+](=O)[O-])CC1
C -1.069 -1.490 2.028
N -0.295 -0.969 0.918
C -1.152 -0.730 -0.232
C -0.335 -0.275 -1.431
C 0.425 0.987 -1.061
N 1.301 1.404 -2.207
O 1.093 2.500 -2.707
O 2.166 0.621 -2.566
C 1.275 0.759 0.176
C 0.390 0.255 1.304
H -1.545 -2.424 1.735
H -0.410 -1.689 2.872
H -1.852 -0.789 2.357
H -1.672 -1.657 -0.473
H -1.923 0.026 0.004
H 0.379 -1.051 -1.703
H -0.990 -0.086 -2.282
H -0.254 1.825 -0.922
H 1.767 1.686 0.472
H 2.038 0.016 -0.052
H 1.000 0.045 2.182
H -0.337 1.037 1.588

Rotational constants (GHz): 3.399, 0.750, 0.702

**F[C@@H](Cl)C(F)(F)F, C2HClF4**

8
F[C@@H](Cl)C(F)(F)F
F 0.565 -0.630 1.535
C 0.487 0.267 0.526
Cl 2.042 0.430 -0.264
C -0.571 -0.223 -0.462
F -1.736 -0.337 0.172
F -0.719 0.657 -1.447
F -0.258 -1.399 -0.980
H 0.191 1.235 0.921

Rotational constants (GHz): 3.199, 1.798, 1.462

**Clc1ccc([C@@H]2C[C@@H]3CCC[C@H]2C3)cc1, C14H17Cl**

32
Clc1ccc([C@@H]2C[C@@H]3CCC[C@H]2C3)cc1
Cl 4.525 3.424 -0.074
C 3.313 2.198 0.102
C 2.446 2.242 1.185
C 1.478 1.255 1.318
C 1.350 0.222 0.384
C 0.326 -0.867 0.602
C -0.050 -1.739 -0.630
C -1.583 -1.885 -0.576
C -2.259 -0.789 -1.405
C -1.718 0.592 -1.036
C -1.651 0.794 0.478
C -1.035 -0.414 1.189
C -1.893 -1.648 0.904
C 2.244 0.203 -0.686
C 3.222 1.182 -0.836
H 2.532 3.036 1.912
H 0.811 1.292 2.168
H 0.756 -1.541 1.349
H 0.256 -1.282 -1.570
H 0.439 -2.711 -0.571
H -1.910 -2.866 -0.919
H -2.105 -0.974 -2.471
H -3.337 -0.826 -1.227
H -2.327 1.373 -1.492
H -0.713 0.709 -1.449
H -2.660 0.937 0.876
H -1.092 1.704 0.700
H -0.953 -0.210 2.258
H -2.953 -1.482 1.096
H -1.561 -2.493 1.510
H 2.196 -0.591 -1.418
H 3.908 1.155 -1.670

Rotational constants (GHz): 1.471, 0.263, 0.258

**CC(C)[C@@H]1CC(=O)N(O)C1, C7H13NO2**

23
CC(C)[C@@H]1CC(=O)N(O)C1
C -1.589 1.824 0.461
C -0.917 0.840 -0.488
C -1.950 0.197 -1.405
C -0.137 -0.214 0.291
C 0.986 0.357 1.175
C 2.089 -0.669 1.101
O 3.196 -0.677 1.613
N 1.663 -1.643 0.259
O 2.635 -2.494 -0.252
C 0.588 -1.230 -0.610
H -0.868 2.327 1.103
H -2.134 2.587 -0.094
H -2.304 1.302 1.101
H -0.197 1.389 -1.106
H -1.493 -0.488 -2.119
H -2.680 -0.364 -0.819
H -2.489 0.956 -1.970
H -0.835 -0.768 0.924
H 0.691 0.551 2.203
H 1.383 1.288 0.762
H 3.412 -2.228 0.275
H 0.982 -0.763 -1.519
H -0.032 -2.079 -0.888

Rotational constants (GHz): 2.723, 0.811, 0.649

**C1OC[C@@H]2Cc3nnoc3[C@@H]2O1, C7H8N2O3**

20
C1OC[C@@H]2Cc3nnoc3[C@@H]2O1
C -1.241 -0.349 1.920
O -1.880 0.608 1.130
C -0.935 1.560 0.669
C 0.180 0.891 -0.116
C -0.183 0.452 -1.562
C 0.748 -0.704 -1.710
N 1.235 -1.539 -2.681
N 1.972 -2.413 -2.179
O 2.007 -2.193 -0.693
C 1.242 -1.137 -0.535
C 0.699 -0.378 0.626
O -0.363 -1.149 1.173
H -0.688 0.151 2.730
H -2.003 -1.008 2.319
H -1.479 2.273 0.054
H -0.514 2.094 1.530
H 1.024 1.580 -0.182
H -1.225 0.136 -1.627
H -0.017 1.258 -2.273
H 1.422 -0.132 1.408

Rotational constants (GHz): 2.361, 0.726, 0.618

**NC(=O)CCC(=O)O, C4H7NO3**

15
NC(=O)CCC(=O)O
N 0.597 1.850 0.810
C 0.307 0.708 1.486
O 0.900 0.361 2.490
C -0.826 -0.119 0.904
C -0.321 -1.132 -0.118
C 0.000 -0.522 -1.454
O -0.191 0.625 -1.775
O 0.526 -1.425 -2.297
H 1.426 2.345 1.086
H 0.254 1.959 -0.129
H -1.578 0.521 0.446
H -1.275 -0.652 1.737
H 0.564 -1.655 0.245
H -1.074 -1.899 -0.301
H 0.691 -0.965 -3.129

Rotational constants (GHz): 3.991, 1.269, 1.114